**Computed vibrations (isolated molecules, harmonic)**

**C[Si](C)(C)[C@H](c1ccnnn1)N(C(=O)O)c1ncno1, C10H14N6O3Si**

Frequencies (harmonic, cm-1): 18, 36, 54, 58, 70, 98, 104, 125, 136, 154, 163, 173, 179, 198, 204, 213, 230, 235, 247, 303, 332, 336, 382, 422, 466, 496, 622, 625, 638, 641, 684, 694, 705, 708, 725, 748, 770, 776, 783, 807, 820, 821, 850, 867, 875, 881, 884, 885, 926, 958, 982, 987, 1004, 1027, 1075, 1106, 1146, 1156, 1186, 1209, 1258, 1276, 1289, 1289, 1296, 1302, 1333, 1364, 1416, 1438, 1456, 1463, 1466, 1468, 1475, 1484, 1503, 1577, 1580, 1610, 1632, 1835, 3026, 3028, 3033, 3098, 3101, 3105, 3109, 3124, 3132, 3147, 3198, 3225, 3275, 3328
Zero-point energy: 662 kJ/mol
Entropy at 298.15 K (vibrations below 60 cm^-1 counted as 60): 615.7 J/(mol K)
Rotational constants (GHz): 0.406, 0.275, 0.231

**COC[C@H]1C=CCC[C@H]1[C@@H]1CO1, C10H16O2**

Frequencies (harmonic, cm-1): 68, 81, 96, 109, 125, 170, 203, 236, 291, 295, 322, 346, 390, 443, 523, 577, 627, 698, 769, 814, 854, 865, 880, 933, 958, 971, 999, 1004, 1006, 1036, 1088, 1109, 1114, 1131, 1139, 1158, 1173, 1182, 1187, 1192, 1225, 1240, 1257, 1270, 1290, 1292, 1328, 1330, 1358, 1378, 1386, 1429, 1431, 1465, 1482, 1487, 1499, 1499, 1511, 1524, 1534, 1699, 2984, 2995, 3009, 3014, 3029, 3032, 3044, 3050, 3063, 3083, 3107, 3134, 3137, 3155, 3181, 3202
Zero-point energy: 648 kJ/mol
Entropy at 298.15 K (vibrations below 60 cm^-1 counted as 60): 452.5 J/(mol K)
Rotational constants (GHz): 1.207, 0.725, 0.508

**COCC/N=C\C(C)(C)C, C8H17NO**

Frequencies (harmonic, cm-1): 39, 59, 90, 118, 178, 187, 215, 220, 245, 272, 290, 320, 338, 381, 385, 410, 465, 582, 663, 779, 852, 881, 916, 937, 954, 960, 964, 1054, 1059, 1063, 1067, 1132, 1176, 1190, 1221, 1246, 1250, 1268, 1286, 1299, 1375, 1402, 1406, 1423, 1427, 1448, 1479, 1481, 1488, 1492, 1495, 1500, 1508, 1512, 1514, 1522, 1525, 1715, 2983, 2994, 3027, 3031, 3033, 3035, 3047, 3050, 3063, 3101, 3102, 3104, 3106, 3112, 3137, 3138, 3148
Zero-point energy: 640 kJ/mol
Entropy at 298.15 K (vibrations below 60 cm^-1 counted as 60): 456.6 J/(mol K)
Rotational constants (GHz): 2.339, 0.689, 0.631